A relaxed molecule: calculated positions (Å); atoms in the order of the SMILES, hydrogens last

atom x y z
C1 -0.872 3.260 1.329
O2 0.543 3.278 1.277
C3 1.099 2.005 1.337
C4 0.952 1.219 0.047
O5 0.379 1.590 -0.942
O6 1.557 0.027 0.172
C7 1.459 -0.836 -0.982
C8 0.207 -1.642 -0.976
C9 0.104 -2.977 -0.696
C10 -1.228 -3.462 -0.778
C11 -2.110 -2.475 -1.115
S12 -1.334 -0.969 -1.341
H13 -1.293 2.736 0.470
H14 -1.216 2.786 2.252
H15 -1.199 4.295 1.315
H16 0.665 1.401 2.142
H17 2.164 2.113 1.544
H18 1.547 -0.226 -1.877
H19 2.313 -1.502 -0.901
H20 0.959 -3.587 -0.443
H21 -1.516 -4.484 -0.593
H22 -3.177 -2.556 -1.240

Bonds of each atom but hydrogen, with their lengths:
C1: O2 1.416, H13 1.091, H14 1.093, H15 1.086
O2: C1 1.416, C3 1.390
C3: O2 1.390, C4 1.518, H16 1.096, H17 1.090
C4: C3 1.518, O5 1.202, O6 1.343
O5: C4 1.202
O6: C4 1.343, C7 1.444
C7: O6 1.444, C8 1.489, H18 1.087, H19 1.086
C8: C7 1.489, C9 1.368, S12 1.721
C9: C8 1.368, C10 1.420, H20 1.080
C10: C9 1.420, C11 1.366, H21 1.078
C11: C10 1.366, S12 1.709, H22 1.077
S12: C8 1.721, C11 1.709

Double bond: C4=O5
Aromatic bonds: C8:C9, C8:S12, C9:C10, C10:C11, C11:S12

SMILES: COCC(=O)OCc1cccs1